## Heats of reaction (computed, gas phase, 298.15 K, ±0.7 kcal/mol)

| reaction | type | ΔH (kcal/mol) | ΔG (kcal/mol) |
| --- | --- | --- | --- |
| NC1CC(=O)NC1=O + ClCl -> NC1(Cl)CC(=O)NC1=O + Cl | chlorination of a saturated carbon | -32.4 | -31.5 |
| NC1CC(=O)NC1=O + ClCl -> NC1C(=O)NC(=O)C1Cl + Cl | chlorination of a saturated carbon | -24.7 | -23.8 |
| NN1CCN(O)CC1 + ClCl -> NN1CCN(O)C(Cl)C1 + Cl | chlorination of a saturated carbon | -32.5 | -31.6 |
| NN1CCN(O)CC1 + ClCl -> NN1CCN(O)CC1Cl + Cl | chlorination of a saturated carbon | -31.8 | -31.1 |
| CC(=O)NC(Cl)c1ccns1 + ClCl -> O=C(CCl)NC(Cl)c1ccns1 + Cl | chlorination of a saturated carbon | -25.5 | -24.3 |
| CC(=O)NC(Cl)c1ccns1 + O -> CC(=O)NC(O)c1ccns1 + Cl | exchange of chlorine for hydroxyl | -0.7 | 0.2 |
| CC(=O)NC(Cl)c1ccns1 + ClCl -> CC(=O)NC(Cl)c1cc(Cl)ns1 + Cl | chlorination of the aromatic ring | -28.6 | -27.9 |
| CC(=O)NC(Cl)c1ccns1 + ClCl -> CC(=O)NC(Cl)c1sncc1Cl + Cl | chlorination of the aromatic ring | -25.7 | -25.1 |
| CC(=O)NC(Cl)c1ccns1 + O -> CC(=O)O + NC(Cl)c1ccns1 | hydrolysis of the C(=O)-N bond | 3.2 | 1.9 |
| CC(=O)NC(Cl)c1ccns1 + O[N+](=O)[O-] -> CC(=O)NC(Cl)c1cc([N+](=O)[O-])ns1 + O | nitration of the aromatic ring with nitric acid | -23.8 | -22.3 |
| CC(=O)NC(Cl)c1ccns1 + ClCl -> CC(=O)NC(Cl)(Cl)c1ccns1 + Cl | chlorination of a saturated carbon | -21.1 | -20.0 |
| CC(=O)NC(Cl)c1ccns1 + C -> CC + O=CNC(Cl)c1ccns1 | exchange of groups with methane | 10.2 | 10.0 |